# Calculated geometry and vibrations (isolated molecules, Å, at the energy minimum)

## C#CC[C@](O)(C#N)CB(O)O, C6H8BNO3

19
C#CC[C@](O)(C#N)CB(O)O C6H8BNO3
H 0.9746 -0.5030 -1.0990
H 3.3734 1.8866 1.1416
C -0.6653 0.1382 0.1242
C -2.0965 0.4808 -0.0597
C -1.2646 -2.6753 -1.8420
H -0.9615 -1.6774 0.7640
O 2.0637 -0.0875 1.5094
N -3.2092 0.7551 -0.2122
H 1.3345 -0.7112 1.6047
B 1.6176 1.0926 1.0063
H -1.7410 -3.5925 -2.0871
O -0.5560 -0.8750 1.1148
C -0.1007 -0.3636 -1.2180
C -0.7220 -1.6251 -1.6077
H -0.4117 1.7365 1.5125
H -0.2638 0.3949 -1.9834
O 2.4942 2.1171 0.8323
C 0.1003 1.3590 0.6234
H 0.0340 2.1497 -0.1243

Vibrational wavenumbers, cm⁻¹: 57, 66, 85, 116, 130, 182, 234, 298, 327, 333, 380, 385, 448, 469, 476, 530, 586, 616, 655, 675, 682, 740, 760, 804, 855, 903, 971, 1035, 1051, 1082, 1112, 1115, 1230, 1269, 1301, 1328, 1390, 1411, 1454, 1460, 1474, 2178, 2286, 3048, 3058, 3106, 3111, 3459, 3755, 3767, 3850
Zero-point energy: 88.8 kcal/mol
Entropy at 298.15 K (vibrations below 60 cm^-1 counted as 60): 446.3 J/(mol K)
Rotational constants (GHz): 1.696, 0.728, 0.609

## C#CC[C@](O)(C#N)COC(C)=O, C8H9NO3

21
C#CC[C@](O)(C#N)COC(C)=O C8H9NO3
H -0.6055 -4.1840 -0.3509
C 0.5952 2.8710 -0.4146
H -0.8814 -3.2503 -1.8534
O -0.8039 -2.0844 1.1159
C 0.2475 2.2558 0.8603
C -0.6358 -2.0836 -0.0824
C 0.2051 0.7210 0.8104
H 0.7221 -3.2992 -1.1270
H -0.3094 -0.6029 2.1041
C -0.9099 0.2654 -0.1516
C 1.5052 0.1875 0.3334
O -0.6575 -0.9707 -0.8278
O -0.0291 0.3246 2.1357
H -1.0143 0.9850 -0.9577
H 1.1425 3.7678 -2.4222
H 0.9630 2.5357 1.6318
N 2.5014 -0.2756 -0.0264
H -1.8318 0.1979 0.4249
H -0.7362 2.5892 1.1933
C 0.8787 3.3422 -1.4860
C -0.3456 -3.2925 -0.9099

Vibrational wavenumbers, cm⁻¹: 38, 70, 72, 89, 98, 160, 173, 196, 240, 283, 322, 335, 384, 410, 472, 478, 588, 604, 641, 649, 654, 672, 696, 725, 844, 912, 975, 981, 1018, 1074, 1077, 1124, 1128, 1166, 1278, 1299, 1319, 1353, 1405, 1417, 1452, 1479, 1480, 1486, 1492, 1779, 2184, 2286, 3063, 3066, 3078, 3116, 3147, 3156, 3187, 3462, 3666
Zero-point energy: 100.1 kcal/mol
Entropy at 298.15 K (vibrations below 60 cm^-1 counted as 60): 469.7 J/(mol K)
Rotational constants (GHz): 1.618, 0.628, 0.593

## C#CC[C@](O)(C#N)N(C)C, C7H10N2O

20
C#CC[C@](O)(C#N)N(C)C C7H10N2O
C 0.3972 -0.9825 3.0649
H -1.5008 1.5323 -0.7040
H -2.5589 0.1595 -0.3505
N -0.5619 -0.3686 -0.4493
H -0.7945 -0.0955 -2.5504
C -1.5945 0.6058 -0.1215
C 0.7894 0.1043 -0.2513
C 0.6548 -0.1826 2.2016
H 0.3983 1.6653 1.2187
N 1.3365 1.9641 -2.0524
C 0.9855 0.7530 1.1327
H 0.1647 -1.6752 3.8351
O 1.6916 -0.9565 -0.4149
H -1.7188 -1.4218 -1.8161
H 0.0262 -1.5877 -2.0477
H -1.5816 0.8394 0.9394
H 2.0365 1.0312 1.1983
C -0.7688 -0.8930 -1.7975
C 1.1663 1.1253 -1.2746
H 1.4328 -1.6167 0.2394

Vibrational wavenumbers, cm⁻¹: 70, 92, 109, 136, 183, 228, 238, 292, 313, 335, 368, 388, 412, 436, 484, 507, 604, 616, 649, 672, 733, 890, 947, 977, 1019, 1072, 1113, 1123, 1160, 1195, 1251, 1286, 1322, 1332, 1402, 1445, 1471, 1480, 1505, 1508, 1520, 1526, 2180, 2280, 2975, 2988, 3076, 3104, 3105, 3123, 3147, 3163, 3463, 3771
Zero-point energy: 101.2 kcal/mol
Entropy at 298.15 K (vibrations below 60 cm^-1 counted as 60): 427.4 J/(mol K)
Rotational constants (GHz): 1.896, 1.084, 0.945

## C#CC[C@](O)(C#N)OC(C)=O, C7H7NO3

18
C#CC[C@](O)(C#N)OC(C)=O C7H7NO3
C -1.5807 -0.4961 0.8265
H -0.1997 2.9164 -2.3180
H 0.3935 -1.6664 2.2913
H 0.0408 1.2010 -2.7391
O -1.1000 2.1711 -0.0366
N -2.6729 -0.8597 0.7281
C 0.2610 1.9834 -2.0160
C 0.7161 -1.2833 1.3244
H 0.5380 -3.9573 -1.2582
O -0.0163 0.8166 2.0337
C 0.6588 -2.3291 0.3117
H -0.5904 1.5685 1.8337
O 0.3154 0.4364 -0.2484
H 1.7297 -0.8995 1.4323
C 0.5946 -3.1932 -0.5234
C -0.1623 -0.0818 0.9994
H 1.3420 2.0918 -1.9626
C -0.2678 1.5811 -0.6787

Vibrational wavenumbers, cm⁻¹: 58, 66, 92, 95, 115, 185, 189, 223, 312, 332, 369, 394, 453, 484, 556, 585, 627, 640, 654, 674, 693, 777, 870, 962, 983, 1034, 1058, 1076, 1116, 1170, 1267, 1295, 1362, 1414, 1430, 1470, 1478, 1485, 1796, 2191, 2292, 3069, 3074, 3127, 3145, 3188, 3464, 3734
Zero-point energy: 81.7 kcal/mol
Entropy at 298.15 K (vibrations below 60 cm^-1 counted as 60): 446.5 J/(mol K)
Rotational constants (GHz): 1.534, 0.884, 0.770